One bond to hydrogen stretched or pressed: calculated positions (Å) and forces (kcal/mol/Å, ±0.2); atoms in the order of the SMILES, hydrogens last

molecule,bond,relaxed length (Å),length (Å),"force on H, away from its neighbour (kcal/mol/Å)",energy above the relaxed shape (kcal/mol)
C=CCCOC(=O)/C=C/C#CC,C1–H14,1.079,0.951,154.5,8.8
O=C=C(CC1CCC1)[C@@H]1CO1,C10–H23,1.082,1.299,-93.8,12.5
C/C=C\[C@@H]1C[C@H]1[N+](=O)[O-],C1–H11,1.090,1.003,85.2,3.4
COCCSSCBr,C7–H17,1.085,0.998,87.7,3.5
NC(=O)/C=C/[C@@H]1C[C@H]1CCl,C4–H13,1.083,0.997,88.9,3.5
O[C@@H](Cl)/C=C/Cc1ccccc1,C8–H19,1.084,1.408,-108.5,23.8
CC(=O)[C@@H]1O[C@@H]1C,C1–H8,1.085,0.955,150.3,8.6
C=C[C@@H](CN)S/C=C\S(C)(=O)=O,C10–H25,1.087,0.956,150.8,8.7

C=CCCOC(=O)/C=C/C#CC

atom,x (Å),y (Å),z (Å),Fx (kcal/mol/Å),Fy (kcal/mol/Å),Fz (kcal/mol/Å)
C1,-0.934,4.581,-2.758,86.7,-90.3,81.7
C2,-1.428,3.484,-2.187,2.3,-1.5,1.6
C3,-0.625,2.527,-1.364,0.1,0.1,0.2
C4,-0.537,1.174,-2.050,0.6,-0.2,0.0
O5,0.219,0.241,-1.261,-0.3,-0.2,0.4
C6,-0.463,-0.370,-0.276,0.5,0.4,-0.6
O7,-1.636,-0.188,-0.054,-0.3,0.0,0.1
C8,0.420,-1.282,0.476,-0.3,-0.3,0.5
C9,-0.074,-1.979,1.510,-0.6,0.2,0.0
C10,0.692,-2.879,2.296,-0.4,0.5,-0.6
C11,1.315,-3.655,2.983,0.7,-0.7,0.6
C12,2.072,-4.590,3.807,-0.3,0.1,-0.1
H13,0.107,4.853,-2.639,0.4,-1.8,1.3
H14,-1.481,5.159,-3.279,-89.0,93.7,-84.6
H15,-2.477,3.241,-2.324,0.0,0.3,-0.2
H16,-1.094,2.386,-0.389,0.0,-0.2,0.0
H17,0.382,2.917,-1.207,-0.5,-0.1,-0.1
H18,0.005,1.248,-2.989,-0.1,0.2,0.1
H19,-1.529,0.765,-2.231,-0.5,-0.2,-0.1
H20,1.451,-1.359,0.169,0.3,0.0,-0.1
H21,-1.121,-1.848,1.760,0.4,0.0,-0.1
H22,1.503,-5.503,3.970,0.0,0.1,0.1
H23,2.294,-4.148,4.777,0.0,0.0,0.0
H24,3.013,-4.852,3.328,0.2,0.1,-0.1

O=C=C(CC1CCC1)[C@@H]1CO1

atom,x (Å),y (Å),z (Å),Fx (kcal/mol/Å),Fy (kcal/mol/Å),Fz (kcal/mol/Å)
O1,-2.314,2.313,-1.540,-0.7,0.4,-0.1
C2,-1.302,1.782,-1.322,0.6,-0.5,0.2
C3,-0.151,1.194,-1.076,-0.3,0.3,-0.3
C4,0.433,1.167,0.317,0.9,-0.4,-0.1
C5,0.482,-0.238,0.884,0.1,0.4,0.1
C6,-0.851,-0.944,1.212,0.3,-0.5,-0.3
C7,-0.165,-1.545,2.460,0.0,-0.3,0.0
C8,0.894,-0.425,2.361,0.5,0.1,0.0
C9,0.546,0.512,-2.189,1.7,1.7,-2.4
C10,-0.159,-0.014,-3.355,44.9,-8.3,-70.2
O11,0.328,-0.903,-2.351,-2.9,2.1,-5.2
H12,-0.157,1.803,0.980,-0.3,0.3,0.2
H13,1.441,1.592,0.286,-0.1,0.0,0.0
H14,1.085,-0.882,0.241,0.0,0.0,0.0
H15,-1.262,-1.621,0.467,-0.1,0.0,0.1
H16,-1.611,-0.214,1.495,-0.3,0.2,0.0
H17,-0.746,-1.617,3.376,0.0,0.0,0.0
H18,0.271,-2.518,2.238,-0.2,0.2,0.1
H19,1.931,-0.674,2.578,-0.3,0.0,-0.1
H20,0.604,0.444,2.954,-0.1,0.0,0.0
H21,1.590,0.783,-2.308,0.2,0.1,0.1
H22,-1.238,0.075,-3.402,1.5,-1.0,-4.4
H23,0.455,-0.080,-4.498,-45.3,5.5,82.0

C/C=C\[C@@H]1C[C@H]1[N+](=O)[O-]

atom,x (Å),y (Å),z (Å),Fx (kcal/mol/Å),Fy (kcal/mol/Å),Fz (kcal/mol/Å)
C1,-0.053,2.097,-0.911,-72.8,-32.7,4.8
C2,-0.451,1.924,0.520,-1.5,-1.7,0.0
C3,-0.706,0.761,1.127,-0.1,1.4,0.7
C4,-0.632,-0.571,0.470,-0.1,-0.3,-0.4
C5,0.038,-1.717,1.159,0.1,-0.3,0.1
C6,0.708,-1.065,-0.011,-0.7,-0.6,-0.2
N7,0.732,-1.798,-1.275,-0.8,0.0,-0.2
O8,1.677,-1.578,-2.019,0.1,-0.1,0.0
O9,-0.192,-2.563,-1.517,0.7,0.4,0.3
H10,-0.743,2.774,-1.415,-1.7,-0.9,0.1
H11,0.860,2.507,-0.979,77.5,34.9,-5.5
H12,-0.045,1.155,-1.454,-1.5,-0.5,0.1
H13,-0.542,2.830,1.107,0.1,0.1,0.3
H14,-1.001,0.767,2.169,0.2,-0.1,-0.1
H15,-1.453,-0.859,-0.176,0.3,0.1,0.1
H16,-0.361,-2.704,0.986,0.2,0.3,0.1
H17,0.497,-1.536,2.120,-0.2,-0.1,-0.1
H18,1.587,-0.457,0.105,0.3,0.2,0.0

COCCSSCBr

atom,x (Å),y (Å),z (Å),Fx (kcal/mol/Å),Fy (kcal/mol/Å),Fz (kcal/mol/Å)
C1,2.575,-1.624,-0.727,0.2,-0.3,1.1
O2,1.220,-1.689,-0.347,-0.3,0.4,-0.5
C3,0.489,-0.604,-0.863,0.6,-0.1,0.6
C4,-0.931,-0.687,-0.360,-0.1,0.1,0.0
S5,-1.100,-0.462,1.436,0.0,0.1,0.1
S6,-0.469,1.443,1.736,0.9,0.2,-0.2
C7,-1.970,2.402,1.599,64.5,39.9,-39.6
Br8,-2.589,2.725,-0.227,0.0,0.1,-0.2
H9,3.045,-0.710,-0.353,0.0,0.0,0.0
H10,2.682,-1.653,-1.815,0.1,-0.1,-0.5
H11,3.074,-2.486,-0.294,-0.2,0.4,-0.3
H12,0.942,0.348,-0.560,-0.1,-0.2,-0.3
H13,0.482,-0.637,-1.960,-0.1,0.0,0.1
H14,-1.327,-1.689,-0.534,-0.2,-0.1,-0.1
H15,-1.564,0.036,-0.868,0.1,0.0,0.0
H16,-1.773,3.380,2.028,1.1,0.4,-0.6
H17,-2.724,1.946,2.068,-66.3,-40.7,40.5

NC(=O)/C=C/[C@@H]1C[C@H]1CCl

atom,x (Å),y (Å),z (Å),Fx (kcal/mol/Å),Fy (kcal/mol/Å),Fz (kcal/mol/Å)
N1,-3.718,0.566,0.519,0.5,-0.5,0.2
C2,-2.887,-0.441,0.125,0.7,-2.6,-1.2
O3,-3.297,-1.563,-0.113,-0.5,0.8,0.3
C4,-1.454,-0.056,0.033,-22.9,-78.6,-22.9
C5,-0.556,-0.929,-0.426,-0.9,-2.1,-0.7
C6,0.894,-0.675,-0.553,-1.0,-0.1,0.1
C7,1.823,-1.091,0.564,0.2,-0.3,0.1
C8,1.585,0.367,0.268,0.3,0.0,-0.1
C9,2.693,1.155,-0.346,0.0,-0.2,-0.3
Cl10,2.051,2.529,-1.303,-0.1,0.1,-0.1
H11,-4.705,0.385,0.504,-0.1,0.3,0.0
H12,-3.397,1.512,0.573,-0.2,0.3,-0.1
H13,-1.188,0.866,0.303,23.6,82.2,24.2
H14,-0.921,-1.906,-0.726,0.4,-0.1,-0.1
H15,1.292,-0.826,-1.550,0.1,0.1,0.0
H16,2.778,-1.517,0.292,-0.3,0.1,0.1
H17,1.373,-1.494,1.460,0.1,0.1,-0.2
H18,0.981,0.907,0.983,-0.1,0.2,0.0
H19,3.277,0.545,-1.032,-0.2,0.2,0.3
H20,3.352,1.586,0.401,0.2,0.1,0.2

O[C@@H](Cl)/C=C/Cc1ccccc1

atom,x (Å),y (Å),z (Å),Fx (kcal/mol/Å),Fy (kcal/mol/Å),Fz (kcal/mol/Å)
O1,-1.139,-3.651,-1.563,-0.6,0.3,0.2
C2,-1.343,-2.881,-0.438,-0.1,-0.4,-0.1
Cl3,-0.832,-3.792,1.059,-0.1,0.2,-0.1
C4,-0.636,-1.565,-0.420,0.1,0.3,0.2
C5,0.045,-1.087,-1.461,-0.1,-0.6,-0.2
C6,0.778,0.226,-1.489,0.8,0.1,-0.9
C7,0.601,1.060,-0.252,-5.4,-0.8,-8.7
C8,-0.474,1.940,-0.141,-58.4,9.1,-70.0
C9,-0.672,2.679,1.019,-7.0,2.7,-4.9
C10,0.207,2.545,2.088,0.9,-1.4,-1.3
C11,1.283,1.671,1.989,0.8,-0.5,0.3
C12,1.476,0.933,0.825,-0.8,1.6,1.6
H13,-0.192,-3.781,-1.669,0.7,-0.1,0.1
H14,-2.416,-2.768,-0.325,0.0,0.1,0.0
H15,-0.714,-1.004,0.502,-0.1,-0.1,-0.3
H16,0.084,-1.668,-2.377,0.0,0.4,0.3
H17,1.840,0.025,-1.652,0.2,-0.1,0.2
H18,0.442,0.788,-2.365,-0.2,0.1,1.1
H19,-1.369,2.074,-1.220,69.1,-10.7,83.0
H20,-1.511,3.358,1.088,0.8,-0.3,0.3
H21,0.055,3.119,2.991,-0.3,0.3,-0.2
H22,1.971,1.562,2.815,-0.1,0.0,-0.1
H23,2.313,0.250,0.752,-0.5,0.1,-0.4

CC(=O)[C@@H]1O[C@@H]1C

atom,x (Å),y (Å),z (Å),Fx (kcal/mol/Å),Fy (kcal/mol/Å),Fz (kcal/mol/Å)
C1,1.080,-0.561,-1.580,28.9,65.8,124.0
C2,0.002,0.441,-1.286,0.9,2.1,4.0
O3,-0.884,0.713,-2.066,0.4,-0.9,-0.8
C4,0.065,1.186,0.018,-0.3,-0.4,-0.2
O5,1.002,0.741,1.001,-0.5,0.1,-0.3
C6,-0.394,0.586,1.276,0.1,0.9,0.4
C7,-0.936,-0.805,1.384,0.1,-0.3,-0.7
H8,0.892,-0.996,-2.409,-29.5,-68.7,-130.4
H9,1.179,-1.281,-0.772,0.4,1.3,1.6
H10,2.035,-0.036,-1.639,-0.6,0.4,2.0
H11,-0.019,2.261,-0.096,0.0,0.2,0.1
H12,-0.756,1.282,2.026,0.1,-0.4,-0.3
H13,-2.023,-0.783,1.324,-0.1,0.1,0.1
H14,-0.655,-1.241,2.341,0.0,-0.2,0.4
H15,-0.562,-1.448,0.591,0.0,0.0,0.1

C=C[C@@H](CN)S/C=C\S(C)(=O)=O

atom,x (Å),y (Å),z (Å),Fx (kcal/mol/Å),Fy (kcal/mol/Å),Fz (kcal/mol/Å)
C1,-2.170,-1.350,-1.948,0.0,0.0,-0.3
C2,-1.233,-1.719,-1.074,-0.2,0.6,0.3
C3,-1.021,-1.064,0.247,0.2,-0.8,0.1
C4,-1.169,-2.058,1.410,-0.2,1.1,0.0
N5,-2.491,-2.639,1.547,-0.6,-0.2,-0.1
S6,0.675,-0.385,0.377,-0.1,0.2,-0.3
C7,0.602,0.776,-0.911,-0.8,-0.7,0.1
C8,1.481,1.754,-1.170,0.4,0.9,0.1
S9,2.910,2.047,-0.204,2.2,2.5,-1.8
C10,2.300,2.984,1.164,97.3,80.4,-70.8
O11,3.782,2.889,-0.968,-0.5,-0.8,-0.1
O12,3.373,0.792,0.314,-0.2,-0.3,0.7
H13,-2.841,-0.528,-1.733,0.0,-0.1,0.0
H14,-2.290,-1.858,-2.894,0.0,0.1,0.3
H15,-0.563,-2.541,-1.306,0.3,-0.3,-0.1
H16,-1.731,-0.246,0.384,-0.2,0.3,0.0
H17,-0.915,-1.552,2.342,0.0,-0.3,-0.2
H18,-0.444,-2.863,1.278,0.3,-0.4,-0.1
H19,-3.177,-1.924,1.748,0.3,-0.2,0.0
H20,-2.776,-3.085,0.684,0.1,0.2,0.3
H21,-0.253,0.665,-1.569,0.1,-0.1,0.0
H22,1.353,2.422,-2.009,0.2,-0.1,0.0
H23,3.161,3.189,1.796,1.2,1.0,-1.4
H24,1.868,3.911,0.796,1.8,0.5,-0.8
H25,1.656,2.455,1.632,-101.6,-83.3,74.0